**Bond lengths and angles, calculated (gas phase, atoms numbered as in the SMILES, hydrogens last)**

Cc1cc([Si](C)(C)C)no1:

| bond | length (Å) |
| --- | --- |
| C1-C2 | 1.483 |
| C2:C3 | 1.355 |
| C3:C4 | 1.430 |
| C4-Si5 | 1.878 |
| Si5-C6 | 1.858 |
| Si5-C7 | 1.866 |
| Si5-C8 | 1.866 |
| C4:N9 | 1.313 |
| N9:O10 | 1.404 |
| O10:C2 | 1.343 |
| C1-H11 | 1.086 |
| C1-H12 | 1.089 |
| C1-H13 | 1.089 |
| C3-H14 | 1.076 |
| C6-H15 | 1.090 |
| C6-H16 | 1.090 |
| C6-H17 | 1.091 |
| C7-H18 | 1.091 |
| C7-H19 | 1.090 |
| C7-H20 | 1.091 |
| C8-H21 | 1.090 |
| C8-H22 | 1.091 |
| C8-H23 | 1.091 |

| angle | value (degrees) |
| --- | --- |
| C1-C2-C3 | 133.7 |
| C1-C2-O10 | 116.5 |
| C3-C2-O10 | 109.8 |
| C2-C3-C4 | 104.7 |
| C3-C4-Si5 | 130.1 |
| C3-C4-N9 | 110.5 |
| Si5-C4-N9 | 119.4 |
| C4-Si5-C6 | 108.5 |
| C4-Si5-C7 | 107.7 |
| C4-Si5-C8 | 107.8 |
| C6-Si5-C7 | 111.4 |
| C6-Si5-C8 | 111.4 |
| C7-Si5-C8 | 109.9 |
| C4-N9-O10 | 106.4 |

CN(c1c[nH]c2c1CCSCC2)[C@@H]1C[C@@H](B(O)O)N[C@H]2CCC[C@H]21:

| bond | length (Å) |
| --- | --- |
| C1-N2 | 1.454 |
| N2-C3 | 1.416 |
| C3:C4 | 1.380 |
| C4:N5 | 1.370 |
| N5:C6 | 1.370 |
| C6:C7 | 1.379 |
| C7-C8 | 1.496 |
| C8-C9 | 1.524 |
| C9-S10 | 1.808 |
| S10-C11 | 1.804 |
| C11-C12 | 1.525 |
| N2-C13 | 1.459 |
| C13-C14 | 1.544 |
| C14-C15 | 1.538 |
| C15-B16 | 1.581 |
| B16-O17 | 1.359 |
| B16-O18 | 1.362 |
| C15-N19 | 1.476 |
| N19-C20 | 1.461 |
| C20-C21 | 1.523 |
| C21-C22 | 1.525 |
| C22-C23 | 1.532 |
| C23-C24 | 1.542 |
| C7:C3 | 1.433 |
| C24-C13 | 1.525 |
| C12-C6 | 1.493 |
| C24-C20 | 1.560 |
| C1-H25 | 1.089 |
| C1-H26 | 1.097 |
| C1-H27 | 1.091 |
| C4-H28 | 1.074 |
| N5-H29 | 1.002 |
| C8-H30 | 1.093 |
| C8-H31 | 1.093 |
| C9-H32 | 1.091 |
| C9-H33 | 1.091 |
| C11-H34 | 1.090 |
| C11-H35 | 1.091 |
| C12-H36 | 1.092 |
| C12-H37 | 1.094 |
| C13-H38 | 1.099 |
| C14-H39 | 1.092 |
| C14-H40 | 1.089 |
| C15-H41 | 1.098 |
| O17-H42 | 0.967 |
| O18-H43 | 0.960 |
| N19-H44 | 1.016 |
| C20-H45 | 1.094 |
| C21-H46 | 1.096 |
| C21-H47 | 1.089 |
| C22-H48 | 1.089 |
| C22-H49 | 1.092 |
| C23-H50 | 1.092 |
| C23-H51 | 1.089 |
| C24-H52 | 1.091 |

| angle | value (degrees) |
| --- | --- |
| C1-N2-C3 | 113.1 |
| C1-N2-C13 | 113.5 |
| C3-N2-C13 | 118.4 |
| N2-C3-C4 | 130.3 |
| N2-C3-C7 | 122.2 |
| C4-C3-C7 | 107.5 |
| C3-C4-N5 | 107.2 |
| C4-N5-C6 | 110.8 |
| N5-C6-C7 | 107.4 |
| N5-C6-C12 | 120.4 |
| C7-C6-C12 | 132.2 |
| C6-C7-C8 | 128.8 |
| C6-C7-C3 | 107.2 |
| C8-C7-C3 | 124.0 |